**Length of the C=O bond by substituent, calculated (isolated molecules)**

substituent	molecule	length of the C=O bond (Å)
acetoxy	CC(=O)OCNC(=O)CC(C)C	1.216
phenoxy	CC(C)CC(=O)NCOc1ccccc1	1.219
tert-butyl	CC(C)CC(=O)NCC(C)(C)C	1.220
hydroxymethyl	CC(C)CC(=O)NCCO	1.227
bromo	CC(C)CC(=O)NCBr	1.213
phenyl	CC(C)CC(=O)NCc1ccccc1	1.221
methylsulfonyl	CC(C)CC(=O)NCS(C)(=O)=O	1.218
acetyl	CC(=O)CNC(=O)CC(C)C	1.222
carboxy	CC(C)CC(=O)NCC(=O)O	1.221
hydroxy	CC(C)CC(=O)NCO	1.224
ethyl	CCCNC(=O)CC(C)C	1.221
amino	CC(C)CC(=O)NCN	1.222
cyclopropyl	CC(C)CC(=O)NCC1CC1	1.221
methyl	CCNC(=O)CC(C)C	1.221
benzyl	CC(C)CC(=O)NCCc1ccccc1	1.221
methoxycarbonyl	COC(=O)CNC(=O)CC(C)C	1.221
trifluoromethyl	CC(C)CC(=O)NCC(F)(F)F	1.216
fluoro	CC(C)CC(=O)NCF	1.214
formyl	CC(C)CC(=O)NCC=O	1.221
methylthio	CSCNC(=O)CC(C)C	1.219
methoxy	COCNC(=O)CC(C)C	1.219
isopropyl	CC(C)CNC(=O)CC(C)C	1.221
dimethylamino	CC(C)CC(=O)NCN(C)C	1.219
H	CNC(=O)CC(C)C	1.221
carbamoyl	CC(C)CC(=O)NCC(N)=O	1.226
acetamido	CC(=O)NCNC(=O)CC(C)C	1.222
mercapto	CC(C)CC(=O)NCS	1.219
cyano	CC(C)CC(=O)NCC#N	1.215
aminomethyl	CC(C)CC(=O)NCCN	1.222
vinyl	C=CCNC(=O)CC(C)C	1.220
chloro	CC(C)CC(=O)NCCl	1.213
nitro	CC(C)CC(=O)NC[N+](=O)[O-]	1.213
ethynyl	C#CCNC(=O)CC(C)C	1.220

substituent	molecule	length of the C=O bond (Å)
formyl	O=CCC(=O)C[N+](=O)[O-]	1.204
methoxycarbonyl	COC(=O)CC(=O)C[N+](=O)[O-]	1.205
nitro	O=C(C[N+](=O)[O-])C[N+](=O)[O-]	1.204
acetoxy	CC(=O)OCC(=O)C[N+](=O)[O-]	1.203
phenyl	O=C(Cc1ccccc1)C[N+](=O)[O-]	1.207
ethynyl	C#CCC(=O)C[N+](=O)[O-]	1.205
hydroxy	O=C(CO)C[N+](=O)[O-]	1.208
amino	NCC(=O)C[N+](=O)[O-]	1.206
isopropyl	CC(C)CC(=O)C[N+](=O)[O-]	1.206
H	CC(=O)C[N+](=O)[O-]	1.205
methylthio	CSCC(=O)C[N+](=O)[O-]	1.205
trifluoromethyl	O=C(C[N+](=O)[O-])CC(F)(F)F	1.205
cyclopropyl	O=C(CC1CC1)C[N+](=O)[O-]	1.205
acetamido	CC(=O)NCC(=O)C[N+](=O)[O-]	1.204
mercapto	O=C(CS)C[N+](=O)[O-]	1.205
hydroxymethyl	O=C(CCO)C[N+](=O)[O-]	1.209
methoxy	COCC(=O)C[N+](=O)[O-]	1.205
ethyl	CCCC(=O)C[N+](=O)[O-]	1.206
cyano	N#CCC(=O)C[N+](=O)[O-]	1.203
vinyl	C=CCC(=O)C[N+](=O)[O-]	1.205
carboxy	O=C(O)CC(=O)C[N+](=O)[O-]	1.207
aminomethyl	NCCC(=O)C[N+](=O)[O-]	1.208
carbamoyl	NC(=O)CC(=O)C[N+](=O)[O-]	1.207
fluoro	O=C(CF)C[N+](=O)[O-]	1.204
benzyl	O=C(CCc1ccccc1)C[N+](=O)[O-]	1.205
dimethylamino	CN(C)CC(=O)C[N+](=O)[O-]	1.206
bromo	O=C(CBr)C[N+](=O)[O-]	1.206
methylsulfonyl	CS(=O)(=O)CC(=O)C[N+](=O)[O-]	1.207
acetyl	CC(=O)CC(=O)C[N+](=O)[O-]	1.205
chloro	O=C(CCl)C[N+](=O)[O-]	1.205
methyl	CCC(=O)C[N+](=O)[O-]	1.206
tert-butyl	CC(C)(C)CC(=O)C[N+](=O)[O-]	1.206